**Geometry (calculated, gas phase, Å, at the energy minimum)**

45
C15H21N3O5S
C -2.996 2.008 -2.627
H 0.965 1.593 1.096
H -1.901 -0.484 -1.039
H 2.531 1.100 -1.114
C 2.201 0.146 -0.702
H 2.408 -2.289 0.383
H 2.346 -0.617 -1.472
C -4.335 2.243 -2.927
H 4.137 -2.195 2.160
N 0.313 1.472 0.328
C -0.066 0.369 -1.718
H 2.555 -4.082 2.154
C -4.850 3.441 -2.485
H -0.105 -0.024 2.504
H 2.916 -3.634 3.813
C 2.379 -1.501 1.144
N -2.722 3.996 -1.513
O 0.580 2.605 -0.516
C 2.985 -0.242 0.545
C 3.086 -2.014 2.393
N -2.220 2.841 -1.946
C 0.900 -1.270 1.432
H -4.330 5.238 -1.398
H 2.968 0.561 1.284
H -5.877 3.722 -2.664
H -0.298 2.831 -0.856
H 0.413 0.879 -2.543
H 0.468 -4.020 3.463
H -0.822 -2.327 2.117
O -3.308 -0.407 -3.482
H 0.806 -2.374 3.976
C 2.425 -3.292 2.901
S -2.227 0.499 -3.228
C 0.934 -3.083 3.156
O 0.825 -0.255 2.415
H -4.908 1.505 -3.468
C -1.334 -0.008 -1.827
O 0.199 -0.871 0.266
H 0.263 -3.274 1.106
O -1.326 0.874 -4.273
H 4.031 -0.415 0.287
H 3.052 -1.244 3.166
C 0.703 0.257 -0.428
C -3.994 4.285 -1.780
C 0.229 -2.543 1.915

Structure: O=S(=O)(/C=C/[C@]1(NO)CC[C@H]2CCCC[C@]2(O)O1)c1cccnn1